Relaxed molecules, calculated positions (bohr). Atoms in the order of the SMILES, hydrogens last

# C#C[C@@H]1CCC=C[C@H]1CC(C)=O

Bonds of each atom but hydrogen, with their lengths:
C1: C2 2.280, H13 2.006
C2: C1 2.280, C3 2.764
C3: C2 2.764, C4 2.893, C8 2.904, H14 2.073
C4: C3 2.893, C5 2.878, H15 2.058, H16 2.063
C5: C4 2.878, C6 2.834, H17 2.069, H18 2.063
C6: C5 2.834, C7 2.521, H19 2.046
C7: C6 2.521, C8 2.846, H20 2.046
C8: C3 2.904, C7 2.846, C9 2.879, H21 2.065
C9: C8 2.879, C10 2.859, H22 2.069, H23 2.068
C10: C9 2.859, C11 2.848, O12 2.290
C11: C10 2.848, H24 2.051, H25 2.062, H26 2.060
O12: C10 2.290

Angles: C1–C2–C3 179°, C2–C3–C4 111°, C2–C3–C8 111°, C4–C3–C8 110°, C3–C4–C5 110°, C4–C5–C6 112°, C5–C6–C7 123°, C6–C7–C8 124°, C3–C8–C7 110°, C3–C8–C9 111°, C7–C8–C9 111°, C8–C9–C10 114°, C9–C10–C11 116°, C9–C10–O12 122°, C11–C10–O12 122°

atom x y z
C1 6.227 -0.636 2.028
C2 4.184 -1.267 1.236
C3 1.724 -2.007 0.216
C4 2.011 -3.862 -1.986
C5 -0.566 -4.872 -2.774
C6 -2.481 -2.793 -2.981
C7 -2.117 -0.473 -2.063
C8 0.198 0.321 -0.611
C9 -0.519 1.920 1.673
C10 -1.556 4.503 1.021
C11 -2.701 5.968 3.178
O12 -1.467 5.355 -1.103
H13 8.027 -0.093 2.727
H14 0.666 -2.962 1.721
H15 3.268 -5.400 -1.448
H16 2.892 -2.868 -3.565
H17 -1.221 -6.284 -1.411
H18 -0.415 -5.857 -4.580
H19 -4.231 -3.212 -3.955
H20 -3.543 0.965 -2.356
H21 1.388 1.483 -1.835
H22 1.144 2.235 2.863
H23 -1.895 0.932 2.859
H24 -2.995 7.921 2.626
H25 -4.514 5.120 3.673
H26 -1.502 5.865 4.850

# CCOC(=N)CC

Bonds of each atom but hydrogen, with their lengths:
C1: C2 2.848, H8 2.058, H9 2.057, H10 2.057
C2: C1 2.848, O3 2.708, H11 2.059, H12 2.058
O3: C2 2.708, C4 2.541
C4: O3 2.541, N5 2.403, C6 2.840
N5: C4 2.403, H13 1.916
C6: C4 2.840, C7 2.885, H14 2.057, H15 2.061
C7: C6 2.885, H16 2.055, H17 2.058, H18 2.056

Angles: C1–C2–O3 107°, C2–O3–C4 116°, O3–C4–N5 121°, O3–C4–C6 111°, N5–C4–C6 128°, C4–C6–C7 112°

atom x y z
C1 1.913 -4.597 -1.938
C2 1.532 -1.821 -2.448
O3 -0.112 -0.872 -0.517
C4 -0.663 1.605 -0.651
N5 0.229 2.979 -2.409
C6 -2.351 2.377 1.498
C7 -1.043 2.095 4.054
H8 0.121 -5.607 -2.006
H9 3.167 -5.399 -3.358
H10 2.755 -4.887 -0.084
H11 0.667 -1.477 -4.284
H12 3.301 -0.771 -2.392
H13 -0.394 4.778 -2.195
H14 -2.938 4.326 1.198
H15 -4.039 1.196 1.448
H16 -0.496 0.141 4.377
H17 0.650 3.262 4.135
H18 -2.298 2.678 5.575

# N#C[C@@H](Br)CS

Bonds of each atom but hydrogen, with their lengths:
N1: C2 2.186
C2: N1 2.186, C3 2.755
C3: C2 2.755, Br4 3.688, C5 2.876, H7 2.051
Br4: C3 3.688
C5: C3 2.876, S6 3.418, H8 2.055, H9 2.054
S6: C5 3.418, H10 2.531

Angles: N1–C2–C3 177°, C2–C3–Br4 109°, C2–C3–C5 112°, Br4–C3–C5 110°, C3–C5–S6 112°

C3 [C@@H]: H7, Br4, C5 clockwise seen from C2

atom x y z
N1 0.749 0.204 -4.771
C2 0.330 0.852 -2.726
C3 -0.174 1.539 -0.106
Br4 -3.195 3.651 0.003
C5 -0.555 -0.784 1.547
S6 2.291 -2.662 1.778
H7 1.359 2.702 0.605
H8 -0.991 -0.171 3.459
H9 -2.125 -1.909 0.849
H10 2.314 -3.426 -0.635